# Bonds broken and formed, computed (isolated molecules, 298.15 K, bond dissociation enthalpies in kJ/mol, ±1.8 kJ/mol)

CC(S)Br + hydrogen bromide, Br → bromine, BrBr + CCS
Broken: Br-C in CC(S)Br 264.9, Br-H in hydrogen bromide, Br 364.7
Formed: Br-Br in bromine, BrBr 192.5, C-H in CCS 392.1
ΔH = 629.6 - 584.6 = 45.0 kJ/mol

CNC(=O)C(N)C#N + hydrogen sulfide, S → CNS + N#CC(N)C=O
Broken: N-C in CNC(=O)C(N)C#N 420.3, S-H in hydrogen sulfide, S 380.5
Formed: N-S in CNS 267.8, C-H in N#CC(N)C=O 379.7
ΔH = 800.8 - 647.5 = 153.3 kJ/mol